**Conformers (computed, isolated molecules, atoms numbered as in the SMILES, hydrogens last, ±0.4 kJ/mol)**

**C=CCOC(=O)CC1CC1**

conformer	shape	ΔE (kJ/mol)
1	C1-C2-C3-O4 116°; C2-C3-O4-C5 80°; C3-O4-C5-O6 -1°; O4-C5-C7-C8 164°; C5-C7-C8-C9 -155°	0.0
2	C1-C2-C3-O4 117°; C2-C3-O4-C5 79°; C3-O4-C5-O6 1°; O4-C5-C7-C8 -165°; C5-C7-C8-C9 89°	0.1
3	C1-C2-C3-O4 126°; C2-C3-O4-C5 176°; C3-O4-C5-O6 1°; O4-C5-C7-C8 -173°; C5-C7-C8-C9 87°	0.9
4	C1-C2-C3-O4 0°; C2-C3-O4-C5 -177°; C3-O4-C5-O6 -1°; O4-C5-C7-C8 173°; C5-C7-C8-C9 -157°	0.9
5	C1-C2-C3-O4 -124°; C2-C3-O4-C5 180°; C3-O4-C5-O6 0°; O4-C5-C7-C8 -174°; C5-C7-C8-C9 157°	1.0

**CS(=O)(=O)[C@@](N)(O)Cc1ccc(N)cc1**

conformer	shape	ΔE (kJ/mol)
1	C1-S2-C5-N6 -156°; S2-C5-N6-H19 34°; S2-C5-O7-H21 -125°; S2-C5-C8-C9 -61°; C5-C8-C9-C10 -72°; hydrogen bond N6-H···O3 2.23 Å	0.0
2	C1-S2-C5-N6 44°; S2-C5-N6-H19 178°; S2-C5-O7-H21 -47°; S2-C5-C8-C9 57°; C5-C8-C9-C10 76°; hydrogen bond O7-H···O4 2.21 Å	4.3
3	C1-S2-C5-N6 -46°; S2-C5-N6-H19 88°; S2-C5-O7-H21 43°; S2-C5-C8-C9 174°; C5-C8-C9-C10 -102°; hydrogen bond O7-H···O3 2.17 Å	4.8
4	C1-S2-C5-N6 -160°; S2-C5-N6-H19 -80°; S2-C5-O7-H21 -152°; S2-C5-C8-C9 -179°; C5-C8-C9-C10 82°	6.5
5	C1-S2-C5-N6 35°; S2-C5-N6-H19 142°; S2-C5-O7-H21 -38°; S2-C5-C8-C9 72°; C5-C8-C9-C10 -95°; hydrogen bond O7-H···O4 2.05 Å	7.8

**CNC(=O)c1cccc(SC)c1**

conformer	shape	ΔE (kJ/mol)
1	C1-N2-C3-O4 -4°; N2-C3-C5-C6 21°; C8-C9-S10-C11 178°	0.0
2	C1-N2-C3-O4 3°; N2-C3-C5-C6 158°; C8-C9-S10-C11 55°	5.9
3	C1-N2-C3-O4 4°; N2-C3-C5-C6 158°; C8-C9-S10-C11 110°	6.5
4	C1-N2-C3-O4 -4°; N2-C3-C5-C6 -160°; C8-C9-S10-C11 119°	7.5
5	C1-N2-C3-O4 -4°; N2-C3-C5-C6 25°; C8-C9-S10-C11 77°	8.2

**C=COC(=O)CCCO**

conformer	shape	ΔE (kJ/mol)
1	C1-C2-O3-C4 -176°; C2-O3-C4-O5 1°; O3-C4-C6-C7 172°; C4-C6-C7-C8 -81°; C6-C7-C8-O9 50°; hydrogen bond O9-H···O5 2.23 Å	0.0
2	C1-C2-O3-C4 179°; C2-O3-C4-O5 2°; O3-C4-C6-C7 -164°; C4-C6-C7-C8 -69°; C6-C7-C8-O9 88°; hydrogen bond O9-H···O5 1.89 Å	2.3
3	C1-C2-O3-C4 178°; C2-O3-C4-O5 -1°; O3-C4-C6-C7 172°; C4-C6-C7-C8 -72°; C6-C7-C8-O9 -60°	3.5
4	C1-C2-O3-C4 179°; C2-O3-C4-O5 -1°; O3-C4-C6-C7 176°; C4-C6-C7-C8 180°; C6-C7-C8-O9 -62°	3.8
5	C1-C2-O3-C4 180°; C2-O3-C4-O5 -1°; O3-C4-C6-C7 -178°; C4-C6-C7-C8 -178°; C6-C7-C8-O9 60°	4.6